# Computed conformers (isolated molecules, atoms numbered as in the SMILES, hydrogens last, machine-learned potential, ±0.1 kcal/mol)

## CO/C=C\C(N)=O

conformer	shape	ΔE (kcal/mol)
1	C1-O2-C3-C4 -176°; C3-C4-C5-N6 0°; C4-C5-N6-H13 179°	0.00
2	C1-O2-C3-C4 -15°; C3-C4-C5-N6 154°; C4-C5-N6-H13 -176°	3.71
3	C1-O2-C3-C4 180°; C3-C4-C5-N6 177°; C4-C5-N6-H13 -170°	4.35
4	C1-O2-C3-C4 15°; C3-C4-C5-N6 71°; C4-C5-N6-H13 169°	5.82

## CO/C=C/CC(=O)O

conformer	shape	ΔE (kcal/mol)
1	C1-O2-C3-C4 1°; C3-C4-C5-C6 124°; C4-C5-C6-O7 13°; C5-C6-O8-H16 -178°	0.00
2	C1-O2-C3-C4 -1°; C3-C4-C5-C6 -114°; C4-C5-C6-O7 119°; C5-C6-O8-H16 179°	0.43
3	C1-O2-C3-C4 1°; C3-C4-C5-C6 112°; C4-C5-C6-O7 -63°; C5-C6-O8-H16 -180°	1.34
4	C1-O2-C3-C4 0°; C3-C4-C5-C6 0°; C4-C5-C6-O7 -12°; C5-C6-O8-H16 178°	2.23
5	C1-O2-C3-C4 161°; C3-C4-C5-C6 125°; C4-C5-C6-O7 7°; C5-C6-O8-H16 -179°	2.59

## CO/C=C\CC(=O)O

conformer	shape	ΔE (kcal/mol)
1	C1-O2-C3-C4 -167°; C3-C4-C5-C6 147°; C4-C5-C6-O7 7°; C5-C6-O8-H16 -179°	0.00
2	C1-O2-C3-C4 -165°; C3-C4-C5-C6 124°; C4-C5-C6-O7 -121°; C5-C6-O8-H16 -180°	0.73
3	C1-O2-C3-C4 167°; C3-C4-C5-C6 79°; C4-C5-C6-O7 119°; C5-C6-O8-H16 2°	1.04
4	C1-O2-C3-C4 1°; C3-C4-C5-C6 -93°; C4-C5-C6-O7 101°; C5-C6-O8-H16 177°	3.13
5	C1-O2-C3-C4 5°; C3-C4-C5-C6 -163°; C4-C5-C6-O7 -7°; C5-C6-O8-H16 178°	3.87

## CO/C=C/CN

conformer	shape	ΔE (kcal/mol)
1	C1-O2-C3-C4 1°; C3-C4-C5-N6 121°; C4-C5-N6-H14 178°	0.00
2	C1-O2-C3-C4 0°; C3-C4-C5-N6 -115°; C4-C5-N6-H14 52°	0.22
3	C1-O2-C3-C4 0°; C3-C4-C5-N6 0°; C4-C5-N6-H14 60°	1.21
4	C1-O2-C3-C4 1°; C3-C4-C5-N6 113°; C4-C5-N6-H14 170°	1.65
5	C1-O2-C3-C4 -169°; C3-C4-C5-N6 114°; C4-C5-N6-H14 65°	2.41

## CO/C=C\CN

conformer	shape	ΔE (kcal/mol)
1	C1-O2-C3-C4 169°; C3-C4-C5-N6 -125°; C4-C5-N6-H14 -178°	0.00
2	C1-O2-C3-C4 -160°; C3-C4-C5-N6 130°; C4-C5-N6-H14 178°	1.30
3	C1-O2-C3-C4 172°; C3-C4-C5-N6 1°; C4-C5-N6-H14 -57°	1.83
4	C1-O2-C3-C4 -2°; C3-C4-C5-N6 105°; C4-C5-N6-H14 61°	3.08

## CO/C=C/N

conformer	shape	ΔE (kcal/mol)
1	C1-O2-C3-C4 2°; C3-C4-N5-H11 131°	0.00
2	C1-O2-C3-C4 -134°; C3-C4-N5-H11 139°	1.26